Conformers of O=C(NC1C[C@H]2CCCC[C@@H]2C1)c1cccc2ccccc12, computed (isolated molecules, atoms numbered as in the SMILES, hydrogens last, from a machine-learned potential, ±0.4 kJ/mol)

| conformer | shape | relative energy (kJ/mol) |
| --- | --- | --- |
| 1 | O1-C2-N3-C4 -1°; C2-N3-C4-C5 -77°; O1-C2-C13-C14 134°; C5 on C6 equatorial; C12 on C11 equatorial | 0.0 |
| 2 | O1-C2-N3-C4 3°; C2-N3-C4-C5 164°; O1-C2-C13-C14 134°; C5 on C6 equatorial; C12 on C11 equatorial | 0.0 |
| 3 | O1-C2-N3-C4 -1°; C2-N3-C4-C5 -66°; O1-C2-C13-C14 132°; C5 on C6 equatorial; C12 on C11 equatorial | 1.7 |
| 4 | O1-C2-N3-C4 -1°; C2-N3-C4-C5 167°; O1-C2-C13-C14 -47°; C5 on C6 equatorial; C12 on C11 equatorial | 3.0 |
| 5 | O1-C2-N3-C4 -4°; C2-N3-C4-C5 167°; O1-C2-C13-C14 43°; C5 on C6 equatorial; C12 on C11 equatorial | 3.3 |